Calculated conformers of CC(=O)NC(=O)NCO (gas phase, atoms numbered as in the SMILES, hydrogens last, from a machine-learned potential, ±0.1 kcal/mol)

conformer: shape | relative energy (kcal/mol)
- 1: C1-C2-N4-C5 -178°; C2-N4-C5-O6 -177°; N4-C5-N7-C8 -177°; C5-N7-C8-O9 65°; N7-C8-O9-H17 -68°; hydrogen bond N7-H···O3 1.92 Å | 0.00
- 2: C1-C2-N4-C5 179°; C2-N4-C5-O6 -177°; N4-C5-N7-C8 -177°; C5-N7-C8-O9 65°; N7-C8-O9-H17 -68°; hydrogen bond N7-H···O3 1.92 Å | 0.04
- 3: C1-C2-N4-C5 4°; C2-N4-C5-O6 6°; N4-C5-N7-C8 175°; C5-N7-C8-O9 -65°; N7-C8-O9-H17 70° | 4.76
- 4: C1-C2-N4-C5 -178°; C2-N4-C5-O6 180°; N4-C5-N7-C8 -179°; C5-N7-C8-O9 178°; N7-C8-O9-H17 179°; hydrogen bond N7-H···O3 1.94 Å | 5.93
- 5: C1-C2-N4-C5 -164°; C2-N4-C5-O6 131°; N4-C5-N7-C8 -13°; C5-N7-C8-O9 114°; N7-C8-O9-H17 -69°; hydrogen bond O9-H···O3 1.94 Å | 6.64